## Calculated geometry and vibrations (gas phase, Å, at the energy minimum)

### CSC1CCOCC1, C6H12OS

20
C6H12OS
C -1.946 -0.125 0.255
H 0.800 -0.952 1.819
C 1.834 -0.101 -2.447
H -0.869 -0.557 -1.551
C -0.698 0.552 2.107
H -0.864 1.607 1.852
H 1.025 -0.672 -2.898
H -0.584 -1.707 -0.242
C 0.610 0.074 1.497
H -2.131 0.921 -0.024
C 0.517 0.120 -0.023
H 1.645 0.965 -2.561
H -0.682 0.460 3.190
O -1.796 -0.220 1.659
H 2.762 -0.349 -2.957
H 0.429 1.165 -0.340
C -0.719 -0.649 -0.475
H 1.435 0.696 1.848
S 2.062 -0.522 -0.712
H -2.831 -0.706 0.003

Harmonic vibrations (cm^-1): 61, 120, 175, 185, 241, 292, 341, 368, 442, 476, 567, 741, 785, 827, 858, 920, 921, 973, 982, 1005, 1033, 1054, 1124, 1134, 1176, 1198, 1245, 1270, 1293, 1325, 1336, 1358, 1376, 1383, 1387, 1422, 1475, 1478, 1490, 1494, 1502, 1512, 2975, 2979, 3012, 3042, 3043, 3045, 3095, 3097, 3110, 3112, 3129, 3145
Zero-point energy: 110.3 kcal/mol
Entropy at 298.15 K (vibrations below 60 cm^-1 counted as 60): 382.3 J/(mol K)
Rotational constants (GHz): 3.720, 1.033, 0.869

### C=C[C@@H]1[C@@H](NC(=O)[C@@H]2CCCN2)CN(C)[C@@H](C(C)=O)[C@@]1(S)Cl, C15H24ClN3O2S

46
C15H24ClN3O2S
H -1.987 1.014 1.333
H 3.434 -0.487 2.678
H 2.990 3.005 2.847
Cl 0.834 1.364 -1.842
C -1.125 -1.272 0.157
H -0.390 1.028 -4.358
H -4.397 1.835 -2.573
N 1.229 -0.616 0.552
H -2.007 1.983 -0.140
H -4.273 0.062 -2.431
H -4.021 1.053 -1.010
H 0.454 -2.609 -3.522
C -2.409 1.099 -2.424
C -3.874 1.017 -2.088
C 0.599 -1.359 -1.718
C -0.303 -3.738 -1.965
O 1.147 -1.903 2.418
C -0.092 -0.108 -2.342
H 0.278 1.627 2.805
N 2.767 1.253 1.647
H -0.552 -3.865 -0.922
H 3.749 1.363 1.452
S 0.001 -0.234 -4.157
H -1.997 -0.955 -2.233
H 0.983 2.576 4.116
H -0.472 1.426 0.513
H 2.703 0.861 4.491
H 1.250 -0.122 4.253
H 1.671 -1.215 -1.876
N -1.722 -0.075 -0.408
H 0.616 -2.498 0.096
C 1.559 -0.916 1.821
C -1.549 -0.029 -1.845
H 1.604 0.247 0.186
C 1.211 1.879 3.313
C 0.350 -1.484 -0.205
H -1.698 -2.129 -0.205
C 1.908 0.608 3.788
C 2.213 2.446 2.316
O -1.960 1.981 -3.120
H -1.218 -1.245 1.242
H 1.753 3.114 1.588
C 2.517 0.072 2.489
C 0.221 -2.619 -2.465
H -0.483 -4.583 -2.613
C -1.515 1.148 0.359

Harmonic vibrations (cm^-1): 15, 19, 38, 46, 60, 70, 78, 92, 104, 135, 154, 174, 182, 188, 210, 217, 222, 236, 245, 257, 285, 295, 323, 349, 360, 374, 386, 408, 432, 456, 483, 492, 527, 559, 568, 571, 616, 632, 659, 679, 703, 737, 777, 812, 838, 854, 870, 884, 890, 897, 912, 934, 942, 948, 951, 967, 970, 1005, 1018, 1026, 1032, 1047, 1058, 1063, 1090, 1100, 1105, 1133, 1145, 1156, 1173, 1183, 1197, 1210, 1212, 1239, 1250, 1263, 1278, 1305, 1323, 1325, 1326, 1334, 1344, 1354, 1360, 1366, 1388, 1391, 1394, 1404, 1424, 1444, 1464, 1466, 1470, 1478, 1486, 1494, 1495, 1504, 1529, 1532, 1541, 1687, 1723, 1775, 2714, 2979, 3015, 3026, 3038, 3039, 3051, 3052, 3058, 3071, 3073, 3082, 3092, 3107, 3111, 3121, 3127, 3137, 3157, 3168, 3169, 3245, 3561, 3582
Zero-point energy: 241.5 kcal/mol
Entropy at 298.15 K (vibrations below 60 cm^-1 counted as 60): 668.6 J/(mol K)
Rotational constants (GHz): 0.382, 0.179, 0.161

### C=C[C@@H]1[C@@H](NC(=O)[C@@H]2CCCN2)CN(C)[C@H](C(C)=O)[C@@]1(S)Cl, C15H24ClN3O2S

46
C15H24ClN3O2S
H 2.303 -2.513 2.103
H -0.885 1.599 -3.551
H -2.425 3.686 0.865
H -0.025 1.624 -0.823
C -0.471 -0.216 0.167
Cl -1.337 0.760 4.027
H 1.562 -0.027 -4.259
H -2.154 -2.113 1.600
H 0.130 0.245 -5.233
H 1.559 -0.671 0.678
C 1.480 1.994 -5.105
C -1.117 -0.256 2.572
N -0.060 0.622 -0.941
C 0.018 -1.995 4.126
C -1.641 2.987 1.118
O -0.363 -0.999 -2.497
C -0.782 0.665 1.382
C 0.621 -1.223 0.496
H 1.107 -3.680 2.694
H 0.348 3.681 -4.316
H -0.688 3.398 1.424
C 0.087 -1.189 2.819
H 2.051 3.749 -3.875
C 0.818 0.719 -4.537
H 0.134 1.199 1.661
H 2.549 1.844 -5.243
H 1.743 2.011 -2.399
H 1.475 -3.604 0.971
C 1.351 -3.009 1.873
N 0.275 -2.046 1.653
H -1.372 -0.760 -0.129
C -0.958 -3.130 4.279
S -2.698 -1.137 2.343
H 1.064 2.278 -6.069
C -1.845 1.672 1.070
H -2.809 1.279 0.770
C 0.105 1.220 -3.276
N 0.877 2.371 -2.792
H 0.769 -1.873 -0.365
H -1.163 -3.621 3.331
H 0.954 -0.524 2.966
O 0.785 -1.702 5.016
C 1.211 3.077 -4.036
C -0.124 0.164 -2.217
H -0.558 -3.832 5.006
H -1.899 -2.727 4.650

Harmonic vibrations (cm^-1): 25, 27, 38, 50, 56, 64, 72, 87, 100, 139, 147, 164, 176, 178, 202, 209, 220, 240, 241, 253, 261, 295, 317, 328, 346, 369, 385, 396, 416, 457, 464, 484, 509, 549, 562, 576, 599, 624, 653, 663, 695, 736, 786, 798, 811, 830, 882, 889, 908, 917, 924, 950, 961, 990, 994, 1004, 1023, 1026, 1031, 1032, 1041, 1054, 1066, 1093, 1098, 1116, 1126, 1136, 1155, 1175, 1181, 1205, 1216, 1226, 1238, 1252, 1264, 1271, 1278, 1290, 1304, 1311, 1323, 1325, 1338, 1342, 1352, 1358, 1364, 1371, 1393, 1394, 1420, 1464, 1466, 1466, 1471, 1483, 1497, 1504, 1505, 1507, 1514, 1522, 1543, 1691, 1742, 1765, 2668, 2927, 2949, 2975, 3014, 3016, 3055, 3055, 3057, 3064, 3074, 3095, 3106, 3110, 3124, 3134, 3136, 3139, 3141, 3158, 3166, 3237, 3459, 3579
Zero-point energy: 241.3 kcal/mol
Entropy at 298.15 K (vibrations below 60 cm^-1 counted as 60): 677.0 J/(mol K)
Rotational constants (GHz): 0.473, 0.128, 0.114

### C=C[C@@H]1[C@@H](NC(=O)[C@H]2CCCN2)CN(C)[C@H](C(C)=O)[C@]1(S)Cl, C15H24ClN3O2S

46
C15H24ClN3O2S
H -2.123 0.816 -3.401
C 0.250 0.076 0.270
Cl 1.541 2.782 -0.745
H -2.675 -2.571 1.995
C -1.649 -0.788 1.535
H 1.605 -1.565 0.519
H -4.775 -1.228 -1.203
S 2.377 1.187 -3.103
H 0.750 -0.673 -1.674
H -4.557 -1.492 2.898
C 4.322 1.171 -0.750
N -0.916 -0.768 0.403
C -4.227 -0.928 -0.312
N -3.255 -1.961 0.066
O 5.127 0.735 -1.542
C 3.734 -0.384 1.533
H -1.011 1.842 -1.492
H 3.978 -1.369 1.111
C 4.605 2.404 0.066
H 1.222 -0.681 2.012
C -1.256 0.355 -2.949
C -0.642 0.910 -1.905
H 4.420 3.273 -0.564
C 2.983 0.434 -0.584
C -2.910 -1.650 1.461
C -5.102 -0.720 0.924
H 4.631 0.231 1.507
H 5.656 2.401 0.345
H -3.789 0.035 2.514
H -5.882 -1.481 0.949
H -0.906 -0.575 -3.379
C 1.446 -0.562 0.953
N 2.639 0.261 0.817
H -3.710 -2.864 0.034
C -4.118 -0.911 2.091
H 3.136 -0.539 -1.082
H 3.441 -0.513 2.573
H -5.585 0.255 0.941
C 1.841 1.113 -1.373
O -1.339 -0.189 2.553
H 1.183 1.585 -3.559
C 0.539 0.300 -1.215
H -3.675 -0.015 -0.546
H 3.961 2.471 0.938
H 0.043 1.031 0.757
H -1.327 -1.240 -0.391

Harmonic vibrations (cm^-1): 16, 28, 36, 48, 52, 66, 80, 89, 105, 153, 155, 164, 185, 197, 201, 214, 221, 247, 258, 262, 278, 285, 292, 316, 335, 356, 378, 388, 453, 466, 495, 499, 514, 558, 574, 593, 596, 629, 643, 649, 709, 733, 772, 812, 834, 839, 873, 875, 902, 917, 928, 942, 951, 956, 968, 998, 1006, 1026, 1031, 1034, 1058, 1062, 1072, 1078, 1103, 1121, 1126, 1131, 1156, 1168, 1183, 1188, 1205, 1223, 1235, 1245, 1247, 1267, 1275, 1292, 1306, 1312, 1313, 1324, 1332, 1336, 1348, 1358, 1363, 1371, 1384, 1391, 1421, 1458, 1464, 1465, 1475, 1486, 1498, 1503, 1504, 1507, 1513, 1523, 1548, 1687, 1736, 1764, 2698, 2912, 2930, 2962, 3020, 3037, 3052, 3055, 3072, 3078, 3086, 3092, 3103, 3108, 3118, 3134, 3135, 3137, 3139, 3165, 3165, 3234, 3524, 3558
Zero-point energy: 241.3 kcal/mol
Entropy at 298.15 K (vibrations below 60 cm^-1 counted as 60): 671.2 J/(mol K)
Rotational constants (GHz): 0.481, 0.140, 0.122

### COC(=O)CC(=O)NCN, C5H10N2O3

20
C5H10N2O3
H -2.241 -2.614 1.508
O 1.640 0.403 -0.472
C -0.762 -1.490 2.283
N -1.404 -2.760 2.057
H -0.798 -3.382 1.539
H -1.391 1.273 -1.214
C -1.232 -0.256 0.246
H 0.653 -0.666 0.861
C 2.180 2.426 -2.032
H -1.465 -0.852 2.814
O 0.836 1.949 -1.874
C 0.706 0.904 -1.055
N -0.323 -0.779 1.087
H 2.571 2.767 -1.078
H 2.113 3.247 -2.736
H -0.854 -0.266 -1.835
H 2.816 1.635 -2.419
C -0.725 0.440 -1.010
H 0.118 -1.634 2.905
O -2.438 -0.346 0.427

Harmonic vibrations (cm^-1): 19, 46, 98, 107, 143, 159, 186, 245, 282, 379, 382, 389, 499, 514, 601, 677, 711, 755, 840, 886, 928, 966, 985, 1034, 1078, 1140, 1186, 1204, 1222, 1248, 1270, 1301, 1382, 1407, 1415, 1446, 1482, 1492, 1498, 1508, 1577, 1669, 1730, 1779, 3060, 3070, 3083, 3137, 3145, 3155, 3187, 3511, 3580, 3599
Zero-point energy: 103.5 kcal/mol
Entropy at 298.15 K (vibrations below 60 cm^-1 counted as 60): 436.8 J/(mol K)
Rotational constants (GHz): 3.427, 0.612, 0.541

### CC(=O)OCNC(=O)CN=[N+]=[N-], C5H8N4O3

20
C5H8N4O3
C -0.323 -0.515 2.247
C 0.906 0.821 -1.315
C 0.108 0.631 -2.590
H -0.578 0.462 4.126
H 0.220 -0.965 -0.590
H -1.819 -0.760 3.728
C 1.499 -0.106 0.843
O -0.452 -1.594 1.722
H -0.556 1.490 -2.686
O 1.565 1.831 -1.166
N -1.350 -0.815 -3.557
H 2.285 0.637 0.775
N -0.648 -0.630 -2.560
O 0.633 0.364 1.890
N -2.028 -1.084 -4.424
H 0.816 0.649 -3.420
H -1.811 0.825 2.928
C -1.189 0.031 3.338
N 0.839 -0.191 -0.414
H 1.882 -1.081 1.125

Harmonic vibrations (cm^-1): 24, 43, 47, 56, 76, 97, 129, 148, 218, 258, 336, 400, 454, 503, 562, 572, 604, 621, 670, 692, 720, 855, 902, 992, 996, 1010, 1054, 1075, 1125, 1170, 1239, 1258, 1296, 1318, 1340, 1360, 1409, 1445, 1474, 1481, 1487, 1490, 1562, 1766, 1794, 2192, 3049, 3067, 3100, 3113, 3144, 3184, 3193, 3624
Zero-point energy: 94.1 kcal/mol
Entropy at 298.15 K (vibrations below 60 cm^-1 counted as 60): 481.3 J/(mol K)
Rotational constants (GHz): 1.437, 0.470, 0.385